Enthalpies of isomers of C7H13NO2, calculated (gas phase, 298.15 K, from a machine-learned potential, ±0.2 kcal/mol)

isomer: enthalpy above the lowest of these (kcal/mol)
NC[C@H]1CCC[C@H](C=O)O1: 0.9
NC[C@H]1CCC[C@@H](C=O)O1: 0.0